**Conformers of CO[C@H]1CC[C@H](N(C)C)[C@@H]1/C=N\c1nncnc1[Si](C)(C)C, computed (isolated molecules, atoms numbered as in the SMILES, hydrogens last, machine-learned potential, ±0.4 kJ/mol)**

conformer	shape	energy above the lowest (kJ/mol)
1	C1-O2-C3-C4 66°; C5-C6-N7-C8 49°; C6-C10-C11-N12 140°; C11-N12-C13-N14 -60°; N17-C18-Si19-C20 -116°	0.00
2	C1-O2-C3-C4 85°; C5-C6-N7-C8 179°; C6-C10-C11-N12 139°; C11-N12-C13-N14 62°; N17-C18-Si19-C20 -55°	2.65
3	C1-O2-C3-C4 176°; C5-C6-N7-C8 38°; C6-C10-C11-N12 110°; C11-N12-C13-N14 -47°; N17-C18-Si19-C20 -115°	8.93
4	C1-O2-C3-C4 71°; C5-C6-N7-C8 76°; C6-C10-C11-N12 145°; C11-N12-C13-N14 -63°; N17-C18-Si19-C20 -97°	14.29